Bonds broken and formed (computed, gas phase, 298.15 K, bond dissociation enthalpies in kcal/mol, ±0.5 kcal/mol)

NC(=O)C1OCOO1 + chloromethane, CCl → CNC(=O)C1OCOO1 + hydrogen chloride, Cl; broken N-H in NC(=O)C1OCOO1 115.3, C-Cl in chloromethane, CCl 83.6; formed N-C in CNC(=O)C1OCOO1 98.4, H-Cl in hydrogen chloride, Cl 103.0; ΔH 198.9 - 201.4 = -2.5 kcal/mol

CSC1CCCN1 + chloromethane, CCl → CSC1CCCN1C + hydrogen chloride, Cl; broken N-H in CSC1CCCN1 91.4, C-Cl in chloromethane, CCl 83.6; formed N-C in CSC1CCCN1C 77.4, H-Cl in hydrogen chloride, Cl 103.0; ΔH 175.0 - 180.4 = -5.4 kcal/mol